Reaction thermochemistry, computed (gas phase, 298.15 K, ±3 kJ/mol)

reaction	heat of reaction (kJ/mol)	ΔG (kJ/mol)
C#CCCOP(=O)(O)O + water (O) -> (2-hydroxyethyl)acetylene (C#CCCO) + phosphoric acid (O=P(O)(O)O)	11.1	3.7
C#CCCOP(=O)(O)O + hydrogen ([H][H]) -> C=CCCOP(=O)(O)O	-165.5	-132.7
C#CCCOP(=O)(O)O + methane (C) -> acetylene (C#C) + CCCOP(=O)(O)O	28.8	24.3
C#CCCOP(=O)(O)O + chlorine (ClCl) -> C#CC(Cl)COP(=O)(O)O + hydrogen chloride (Cl)	-104.1	-104.3
C#CCOP(=O)(O)O + water (O) -> hydroxymethylacetylene (C#CCO) + phosphoric acid (O=P(O)(O)O)	6.3	0.3
C#CCOP(=O)(O)O + chlorine (ClCl) -> C#CC(Cl)OP(=O)(O)O + hydrogen chloride (Cl)	-112.9	-110.6
C#CCOP(=O)(O)O + hydrogen ([H][H]) -> C=CCOP(=O)(O)O	-181.8	-146.5
C#CCOP(=O)(O)O + methane (C) -> propyne (C#CC) + methyl phosphate (COP(=O)(O)O)	0.3	-8.2
C=CCCOP(=O)(O)O + water (O) -> O=P(O)(O)OCCCCO	-54.1	3.2
C=CCCOP(=O)(O)O + water (O) -> C=CCCO + phosphoric acid (O=P(O)(O)O)	9.3	6.1
C=CCCOP(=O)(O)O + bromine (BrBr) -> O=P(O)(O)OCCC(Br)CBr	-125.7	-73.2
C=CCCOP(=O)(O)O + water (O) -> CC(O)CCOP(=O)(O)O	-64.9	-10.9
CC#CCOP(=O)(O)O + water (O) -> CC#CCO + phosphoric acid (O=P(O)(O)O)	9.6	2.3
CC#CCOP(=O)(O)O + hydrogen ([H][H]) -> CC=CCOP(=O)(O)O	-171.7	-132.5
CC#CCOP(=O)(O)O + methane (C) -> propyne (C#CC) + CCOP(=O)(O)O	8.7	3.9
CC#CCOP(=O)(O)O + chlorine (ClCl) -> O=P(O)(O)OCC#CCCl + hydrogen chloride (Cl)	-93.8	-92.8
CC(=O)COP(=O)(O)O + hydrogen ([H][H]) -> CC(O)COP(=O)(O)O	-69.8	-28.7
CC(=O)COP(=O)(O)O + methylamine (CN) -> CN=C(C)COP(=O)(O)O + water (O)	-15.8	-9.1
CC(=O)COP(=O)(O)O + water (O) -> CC(O)(O)COP(=O)(O)O	-34.2	20.1
CC(=O)COP(=O)(O)O + methanol (CO) -> COC(C)(O)COP(=O)(O)O	-38.6	19.3
CC(C)COP(=O)(O)O + methane (C) -> propane (CCC) + CCOP(=O)(O)O	19.1	10.1
CC(C)COP(=O)(O)O + chlorine (ClCl) -> CC(C)C(Cl)OP(=O)(O)O + hydrogen chloride (Cl)	-132.7	-127.0
CC(C)COP(=O)(O)O + chlorine (ClCl) -> CC(C)(Cl)COP(=O)(O)O + hydrogen chloride (Cl)	-138.2	-130.7
CC(C)COP(=O)(O)O + water (O) -> CC(C)CO + phosphoric acid (O=P(O)(O)O)	16.4	11.9
CN(C)COP(=O)(O)O + water (O) -> CN(C)CO + phosphoric acid (O=P(O)(O)O)	22.2	12.6
CN(C)COP(=O)(O)O + chlorine (ClCl) -> CN(C)C(Cl)OP(=O)(O)O + hydrogen chloride (Cl)	-136.6	-137.7
CN(C)COP(=O)(O)O + chlorine (ClCl) -> CN(CCl)COP(=O)(O)O + hydrogen chloride (Cl)	-141.0	-142.3
COCOP(=O)(O)O + chlorine (ClCl) -> O=P(O)(O)OCOCCl + hydrogen chloride (Cl)	-123.6	-124.1
COCOP(=O)(O)O + chlorine (ClCl) -> COC(Cl)OP(=O)(O)O + hydrogen chloride (Cl)	-128.2	-126.9
COCOP(=O)(O)O + water (O) -> COCO + phosphoric acid (O=P(O)(O)O)	5.4	-1.9
methyl phosphate (COP(=O)(O)O) + chlorine (ClCl) -> O=P(O)(O)OCCl + hydrogen chloride (Cl)	-121.1	-115.9
methyl phosphate (COP(=O)(O)O) + water (O) -> methanol (CO) + phosphoric acid (O=P(O)(O)O)	13.9	12.4
N#CCCOP(=O)(O)O + methane (C) -> acetonitrile (CC#N) + CCOP(=O)(O)O	5.1	-4.6
N#CCCOP(=O)(O)O + water (O) -> NC(=O)CCOP(=O)(O)O	-90.9	-41.1
N#CCCOP(=O)(O)O + methane (C) -> hydrogen cyanide (C#N) + CCCOP(=O)(O)O	38.6	33.3
N#CCCOP(=O)(O)O + water (O) -> N#CCCO + phosphoric acid (O=P(O)(O)O)	12.3	5.4
NC(=O)COP(=O)(O)O + water (O) -> ammonia (N) + O=C(O)COP(=O)(O)O	11.0	12.0
NC(=O)COP(=O)(O)O + methane (C) -> acetamide (CC(N)=O) + methyl phosphate (COP(=O)(O)O)	29.7	8.8
NC(=O)COP(=O)(O)O + water (O) -> NC(=O)CO + phosphoric acid (O=P(O)(O)O)	16.1	5.7
NC(=O)COP(=O)(O)O + chlorine (ClCl) -> NC(=O)C(Cl)OP(=O)(O)O + hydrogen chloride (Cl)	-113.2	-108.9
O=CCOP(=O)(O)O + chlorine (ClCl) -> O=CC(Cl)OP(=O)(O)O + hydrogen chloride (Cl)	-109.8	-107.8
O=CCOP(=O)(O)O + water (O) -> O=CCO + phosphoric acid (O=P(O)(O)O)	10.4	2.6
O=CCOP(=O)(O)O + methanol (CO) -> COC(O)COP(=O)(O)O	-63.5	-7.4
O=CCOP(=O)(O)O + hydrogen peroxide (OO) -> O=C(O)COP(=O)(O)O + water (O)	-369.4	-363.6